Computed bond dissociation enthalpy by substituent (gas phase, 298.15 K, from a machine-learned potential, ±0.02 eV)

substituent: molecule | product | bond dissociation enthalpy (eV)
H: dimethylaminobenzene, CN(C)c1ccccc1 | CN(C)c1[c]cccc1 + [H] | 4.819
acetyl: CC(=O)c1cccc(N(C)C)c1 | CC(=O)c1cc[c]c(N(C)C)c1 + [H] | 4.827
methoxycarbonyl: COC(=O)c1cccc(N(C)C)c1 | COC(=O)c1cc[c]c(N(C)C)c1 + [H] | 4.827
chloro: CN(C)c1cccc(Cl)c1 | CN(C)c1[c]ccc(Cl)c1 + [H] | 4.854
hydroxy: CN(C)c1cccc(O)c1 | CN(C)c1[c]ccc(O)c1 + [H] | 4.867

substituent: molecule, product, bond dissociation enthalpy (eV)
H: COP(=O)(OC)OCC(C)=O, [CH2]OP(=O)(OC)OC + C[C]=O, 3.569
bromo: COP(=O)(OC)OCC(=O)CBr, [CH2]OP(=O)(OC)OC + O=[C]CBr, 3.575
mercapto: COP(=O)(OC)OCC(=O)CS, [CH2]OP(=O)(OC)OC + O=[C]CS, 3.600
phenyl: COP(=O)(OC)OCC(=O)Cc1ccccc1, [CH2]OP(=O)(OC)OC + O=[C]Cc1ccccc1, 3.615
ethynyl: C#CCC(=O)COP(=O)(OC)OC, C#CC[C]=O + [CH2]OP(=O)(OC)OC, 3.656